## Enthalpies of isomers of C16H21NO5S, computed (gas phase, 298.15 K, ±0.3 kcal/mol)

| isomer | enthalpy above the lowest of these (kcal/mol) |
| --- | --- |
| O=C(O)c1cccc(S(=O)(=O)N[C@@H]2CCC[C@H]3OCCC[C@@H]23)c1 | 0.0 |
| O=C(O)c1cccc(S(=O)(=O)N[C@@H]2CCC[C@@H]3OCCC[C@@H]32)c1 | 0.6 |
| O=C(O)c1cccc(S(=O)(=O)N[C@@H]2CCC[C@@H]3OCCC[C@H]32)c1 | 1.9 |
| O=C(O)c1cccc(S(=O)(=O)N[C@@H]2CCC[C@H]3OCCC[C@H]23)c1 | 3.1 |